Enthalpies of isomers, calculated (isolated molecules, 298.15 K)

C14H24N6S (±0.013 eV)

isomer: ΔH relative to the lowest isomer listed (eV)
- CSc1nnnc2c1NC[C@H](N(C)[C@@H]1CCCNCC1)C2: 0.000
- CSc1nnnc2c1NC[C@H](N(C)[C@H]1CCCNCC1)C2: 0.057

C20H38N2OS (±0.015 eV)

- CN([C@H]1CN[C@H]2SCCC[C@H]2C1)[C@@H]1C[C@@H](CO)CC[C@@H]1C(C)(C)C: 0.347
- CN([C@H]1CN[C@H]2SCCC[C@@H]2C1)[C@@H]1C[C@@H](CO)CC[C@H]1C(C)(C)C: 0.129
- CN([C@H]1CN[C@H]2SCCC[C@H]2C1)[C@H]1C[C@H](CO)CC[C@H]1C(C)(C)C: 0.000

C4H5N3O2 (±0.018 eV)

- Nc1ccc([N+](=O)[O-])[nH]1: 1.986
- O=[N+]([O-])Cn1cccn1: 2.639
- COC(=O)c1cn[nH]n1: 0.000
- [N-]=[N+]=N/C=C\CC(=O)O: 0.913
- N#C[C@H](CC(N)=O)N=O: 1.309

C15H22BNO2 (±0.04 eV)

- CCc1ccc(/C=N/C2CCCCC2)c(B(O)O)c1: 0.000
- OB(O)[C@H]1CCCC[C@@H]2CC[C@@]21Cc1ccccn1: 0.825